Calculated reaction energies (gas phase, 298.15 K, from a machine-learned potential, ±0.6 kcal/mol)

reaction: type; ΔH (kcal/mol)
ONc1nnc[nH]1 + O[N+](=O)[O-] → O=[N+]([O-])c1nnc(NO)[nH]1 + O: nitration of the aromatic ring with nitric acid; -23.1
ONc1nnc[nH]1 + ClCl → ONc1nnc(Cl)[nH]1 + Cl: chlorination of the aromatic ring; -25.9
C#CC(C)(C)CCl + C → C#CC(C)CCl + CC: exchange of groups with methane; 4.9
C#CC(C)(C)CCl + O → C#CC(C)(C)CO + Cl: exchange of chlorine for hydroxyl; 4.6
C#CC(C)(C)CCl + [H][H] → C=CC(C)(C)CCl: hydrogenation of the C#C bond to C=C; -40.4
C#CC(C)(C)CCl + C → C#CC(C)(C)C + CCl: exchange of groups with methane; 4.0
BCC#CC + [H][H] → BCC=CC: hydrogenation of the C#C bond to C=C; -38.9
BCC#CC + C → BCC#C + CC: exchange of groups with methane; 7.8
BCC#CC + C → BCC + C#CC: exchange of groups with methane; 8.3
BCC#CC + ClCl → BCC#CCCl + Cl: chlorination of a saturated carbon; -23.0
CCOc1ncn[nH]1 + O[N+](=O)[O-] → CCOc1nc([N+](=O)[O-])n[nH]1 + O: nitration of the aromatic ring with nitric acid; -22.9
CCOc1ncn[nH]1 + C → CC + COc1ncn[nH]1: exchange of groups with methane; 6.0
CCOc1ncn[nH]1 + ClCl → CC(Cl)Oc1ncn[nH]1 + Cl: chlorination of a saturated carbon; -30.6
CCOc1ncn[nH]1 + ClCl → CCOc1nc(Cl)n[nH]1 + Cl: chlorination of the aromatic ring; -27.1
N#CC(N)CC(N)=O + C → CCC(N)C#N + NC=O: exchange of groups with methane; 8.4
N#CC(N)CC(N)=O + O → NC(=O)CC(N)C(N)=O: addition of water to the C≡N bond; -24.0
N#CC(N)CC(N)=O + ClCl → N#CC(N)(Cl)CC(N)=O + Cl: chlorination of a saturated carbon; -29.6
N#CC(N)CC(N)=O + O → N + N#CC(N)CC(=O)O: hydrolysis of the C(=O)-N bond; 1.6
Nc1ccc(C=S)cc1 + ClCl → Nc1ccc(C=S)c(Cl)c1 + Cl: chlorination of the aromatic ring; -28.1
Nc1ccc(C=S)cc1 + C → C=S + Cc1ccc(N)cc1: exchange of groups with methane; 14.6
Nc1ccc(C=S)cc1 + O[N+](=O)[O-] → Nc1ccc(C=S)cc1[N+](=O)[O-] + O: nitration of the aromatic ring with nitric acid; -31.6
Nc1ccc(C=S)cc1 + ClCl → Nc1ccc(C=S)cc1Cl + Cl: chlorination of the aromatic ring; -30.0
C=CC1CCCO1 + Cl → CC(Cl)C1CCCO1: addition of hydrogen chloride to the C=C bond; -18.9
C=CC1CCCO1 + C → C=C + CC1CCCO1: exchange of groups with methane; 4.0
C=CC1CCCO1 + Cl → ClCCC1CCCO1: addition of hydrogen chloride to the C=C bond; -16.1
C=CC1CCCO1 + C=CC=C → C1=CCC(C2CCCO2)CC1: Diels-Alder reaction with 1,3-butadiene; -40.6
CCCC(=O)CCC + CO → CCCC(O)(CCC)OC: addition of methanol to the carbonyl group; -7.6
CCCC(=O)CCC + ClCl → CCCC(=O)CC(C)Cl + Cl: chlorination of a saturated carbon; -31.4
CCCC(=O)CCC + ClCl → CCCC(=O)CCCCl + Cl: chlorination of a saturated carbon; -29.8
CCCC(=O)CCC + O → CCCC(O)(O)CCC: hydration of the carbonyl group; -4.5
FC(F)c1cccnn1 + ClCl → FC(F)c1ccc(Cl)nn1 + Cl: chlorination of the aromatic ring; -28.7
FC(F)c1cccnn1 + O[N+](=O)[O-] → O=[N+]([O-])c1ccnnc1C(F)F + O: nitration of the aromatic ring with nitric acid; -18.8
FC(F)c1cccnn1 + ClCl → FC(F)c1cc(Cl)cnn1 + Cl: chlorination of the aromatic ring; -27.7
FC(F)c1cccnn1 + O[N+](=O)[O-] → O=[N+]([O-])c1cnnc(C(F)F)c1 + O: nitration of the aromatic ring with nitric acid; -24.2
C=CCCC(O)C#N + Cl → N#CC(O)CCCCCl: addition of hydrogen chloride to the C=C bond; -13.6
C=CCCC(O)C#N + Br → N#CC(O)CCCCBr: addition of hydrogen bromide to the C=C bond; -15.8
C=CCCC(O)C#N + BrBr → N#CC(O)CCC(Br)CBr: addition of bromine to the C=C bond; -28.3
C=CCCC(O)C#N + Cl → CC(Cl)CCC(O)C#N: addition of hydrogen chloride to the C=C bond; -16.9
COCCC(C)C#N + ClCl → COCCC(C)(Cl)C#N + Cl: chlorination of a saturated carbon; -25.3
COCCC(C)C#N + ClCl → COC(Cl)CC(C)C#N + Cl: chlorination of a saturated carbon; -34.0
COCCC(C)C#N + O → COCCC(C)C(N)=O: addition of water to the C≡N bond; -17.5
COCCC(C)C#N + C → CCC#N + CCCOC: exchange of groups with methane; 5.0